Tautomeric equilibria (computed, gas phase, 298.15 K, from a machine-learned potential, ±0.4 kcal/mol):

| tautomer A | tautomer B | ΔH (A to B) (kcal/mol) | ΔG (A to B) (kcal/mol) |
| --- | --- | --- | --- |
| N#CC1COC(C=O)C1 | N#CC1COC(=CO)C1 | 4.0 | 4.3 |
| NC(=O)C1CC(F)CO1 | N=C(O)C1CC(F)CO1 | 12.6 | 12.6 |
| NC(=O)C1CC(F)CO1 | NC(O)=C1CC(F)CO1 | 25.2 | 24.9 |
| NC(=O)C1CC(O)CO1 | N=C(O)C1CC(O)CO1 | 13.4 | 13.5 |
| NC(=O)C1CC(O)CO1 | NC(O)=C1CC(O)CO1 | 25.8 | 25.2 |
| NC(=O)C1COC(F)C1 | N=C(O)C1COC(F)C1 | 12.1 | 12.6 |
| NC(=O)C1COC(F)C1 | NC(O)=C1COC(F)C1 | 23.7 | 23.7 |
| NC1CC(C(=O)O)CO1 | NC1CC(=C(O)O)CO1 | 24.9 | 24.1 |
| NC1CC(C=O)CO1 | NC1CC(=CO)CO1 | 8.6 | 8.2 |
| NC1CC([N+](=O)[O-])CO1 | NC1CC(=[N+]([O-])O)CO1 | 11.3 | 11.1 |
| NCC1CC(C=O)CO1 | NCC1CC(=CO)CO1 | 9.1 | 8.5 |